# Computed bond dissociation enthalpy by substituent (gas phase, 298.15 K, machine-learned potential, ±0.02 eV)

substituent: molecule; product; bond dissociation enthalpy (eV)
dimethylamino: CN(C)COCN(C)C; CN(C)[CH]OCN(C)C + [H]; 4.030
H: COCN(C)C; CO[CH]N(C)C + [H]; 4.049
aminomethyl: CN(C)COCCN; CN(C)[CH]OCCN + [H]; 4.051
tert-butyl: CN(C)COCC(C)(C)C; CN(C)[CH]OCC(C)(C)C + [H]; 4.054
vinyl: C=CCOCN(C)C; C=CCO[CH]N(C)C + [H]; 4.060
methoxy: COCOCN(C)C; COCO[CH]N(C)C + [H]; 4.062
cyclopropyl: CN(C)COCC1CC1; CN(C)[CH]OCC1CC1 + [H]; 4.063
benzyl: CN(C)COCCc1ccccc1; CN(C)[CH]OCCc1ccccc1 + [H]; 4.067
methylthio: CSCOCN(C)C; CSCO[CH]N(C)C + [H]; 4.068
carbamoyl: CN(C)COCC(N)=O; CN(C)[CH]OCC(N)=O + [H]; 4.075
ethynyl: C#CCOCN(C)C; C#CCO[CH]N(C)C + [H]; 4.077
acetyl: CC(=O)COCN(C)C; CC(=O)CO[CH]N(C)C + [H]; 4.077
amino: CN(C)COCN; CN(C)[CH]OCN + [H]; 4.080
acetamido: CC(=O)NCOCN(C)C; CC(=O)NCO[CH]N(C)C + [H]; 4.085
hydroxymethyl: CN(C)COCCO; CN(C)[CH]OCCO + [H]; 4.098
fluoro: CN(C)COCF; CN(C)[CH]OCF + [H]; 4.118
trifluoromethyl: CN(C)COCC(F)(F)F; CN(C)[CH]OCC(F)(F)F + [H]; 4.125
methylsulfonyl: CN(C)COCS(C)(=O)=O; CN(C)[CH]OCS(C)(=O)=O + [H]; 4.138
carboxy: CN(C)COCC(=O)O; CN(C)[CH]OCC(=O)O + [H]; 4.151
chloro: CN(C)COCCl; CN(C)[CH]OCCl + [H]; 4.151

vinyl: C=CC(C)CCC(C)C; C=C[C](C)CCC(C)C + [H]; 3.607
formyl: CC(C)CCC(C)C=O; C[C](C=O)CCC(C)C + [H]; 3.709
ethynyl: C#CC(C)CCC(C)C; C#C[C](C)CCC(C)C + [H]; 3.772
phenyl: CC(C)CCC(C)c1ccccc1; C[C](CCC(C)C)c1ccccc1 + [H]; 3.783
methoxycarbonyl: COC(=O)C(C)CCC(C)C; COC(=O)[C](C)CCC(C)C + [H]; 3.912
amino: CC(C)CCC(C)N; C[C](N)CCC(C)C + [H]; 3.951
carbamoyl: CC(C)CCC(C)C(N)=O; C[C](CCC(C)C)C(N)=O + [H]; 3.991
methylthio: CSC(C)CCC(C)C; CS[C](C)CCC(C)C + [H]; 4.001
nitro: CC(C)CCC(C)[N+](=O)[O-]; C[C](CCC(C)C)[N+](=O)[O-] + [H]; 4.055
hydroxy: CC(C)CCC(C)O; C[C](O)CCC(C)C + [H]; 4.073
methoxy: COC(C)CCC(C)C; CO[C](C)CCC(C)C + [H]; 4.112
cyclopropyl: CC(C)CCC(C)C1CC1; C[C](CCC(C)C)C1CC1 + [H]; 4.153
chloro: CC(C)CCC(C)Cl; C[C](Cl)CCC(C)C + [H]; 4.164
methylsulfonyl: CC(C)CCC(C)S(C)(=O)=O; C[C](CCC(C)C)S(C)(=O)=O + [H]; 4.183
isopropyl: CC(C)CCC(C)C(C)C; C[C](CCC(C)C)C(C)C + [H]; 4.188
ethyl: CCC(C)CCC(C)C; CC[C](C)CCC(C)C + [H]; 4.202
aminomethyl: CC(C)CCC(C)CN; C[C](CN)CCC(C)C + [H]; 4.204
fluoro: CC(C)CCC(C)F; C[C](F)CCC(C)C + [H]; 4.251
H: CCCCC(C)C; C[CH]CCC(C)C + [H]; 4.278
trifluoromethyl: CC(C)CCC(C)C(F)(F)F; C[C](CCC(C)C)C(F)(F)F + [H]; 4.282

dimethylamino: CN(C)c1cccc(NCC2CC2)c1; CN(C)c1c[c]ccc1 + [NH]CC1CC1; 4.353
methyl: Cc1cccc(NCC2CC2)c1; Cc1c[c]ccc1 + [NH]CC1CC1; 4.361
isopropyl: CC(C)c1cccc(NCC2CC2)c1; CC(C)c1c[c]ccc1 + [NH]CC1CC1; 4.361
cyclopropyl: c1cc(NCC2CC2)cc(C2CC2)c1; [c]1cccc(C2CC2)c1 + [NH]CC1CC1; 4.362
ethyl: CCc1cccc(NCC2CC2)c1; CCc1c[c]ccc1 + [NH]CC1CC1; 4.362
H: c1ccc(NCC2CC2)cc1; [c]1ccccc1 + [NH]CC1CC1; 4.364
hydroxymethyl: OCc1cccc(NCC2CC2)c1; OCc1c[c]ccc1 + [NH]CC1CC1; 4.378
vinyl: C=Cc1cccc(NCC2CC2)c1; C=Cc1c[c]ccc1 + [NH]CC1CC1; 4.379
benzyl: c1ccc(Cc2cccc(NCC3CC3)c2)cc1; [c]1cccc(Cc2ccccc2)c1 + [NH]CC1CC1; 4.387
mercapto: Sc1cccc(NCC2CC2)c1; Sc1c[c]ccc1 + [NH]CC1CC1; 4.391
ethynyl: C#Cc1cccc(NCC2CC2)c1; C#Cc1c[c]ccc1 + [NH]CC1CC1; 4.394
acetamido: CC(=O)Nc1cccc(NCC2CC2)c1; CC(=O)Nc1c[c]ccc1 + [NH]CC1CC1; 4.403
acetoxy: CC(=O)Oc1cccc(NCC2CC2)c1; CC(=O)Oc1c[c]ccc1 + [NH]CC1CC1; 4.403
bromo: Brc1cccc(NCC2CC2)c1; Brc1c[c]ccc1 + [NH]CC1CC1; 4.404
methoxycarbonyl: COC(=O)c1cccc(NCC2CC2)c1; COC(=O)c1c[c]ccc1 + [NH]CC1CC1; 4.407
carbamoyl: NC(=O)c1cccc(NCC2CC2)c1; NC(=O)c1c[c]ccc1 + [NH]CC1CC1; 4.415
carboxy: O=C(O)c1cccc(NCC2CC2)c1; O=C(O)c1c[c]ccc1 + [NH]CC1CC1; 4.415
formyl: O=Cc1cccc(NCC2CC2)c1; O=Cc1c[c]ccc1 + [NH]CC1CC1; 4.426
trifluoromethyl: FC(F)(F)c1cccc(NCC2CC2)c1; FC(F)(F)c1c[c]ccc1 + [NH]CC1CC1; 4.433
methylsulfonyl: CS(=O)(=O)c1cccc(NCC2CC2)c1; CS(=O)(=O)c1c[c]ccc1 + [NH]CC1CC1; 4.452